Calculated geometry (isolated molecules, Å, at the energy minimum)

25
C11H11ClO2
O 0.3804 1.4709 0.4564
C 2.9817 1.1593 -0.3314
C -1.5553 -2.7294 -1.2851
H 2.5002 2.1144 -0.4759
O -1.0685 1.1610 2.1530
C 0.0950 -0.9984 -1.3872
C 2.3359 0.1356 0.2207
H -2.2670 -3.2670 0.6616
C -0.7921 -1.6966 0.7353
H -0.3466 3.9088 0.8380
Cl -2.5677 -3.8804 -2.0907
H 0.8841 -0.0314 1.7708
C 0.0609 -0.8778 0.0016
H -1.5810 3.1316 -0.1429
H 4.0094 1.0541 -0.6456
H 0.7598 -0.3672 -1.9618
C -0.7138 -1.9194 -2.0384
H -0.6956 -2.0157 -3.1137
C -0.6429 1.8394 1.2546
C -1.1617 3.1890 0.8597
C -1.6018 -2.6306 0.0978
C 0.9166 0.1553 0.6968
H -1.9243 3.5014 1.5635
H -0.8391 -1.5890 1.8101
H 2.8332 -0.8180 0.3529
SMILES: C=C[C@@H](OC(C)=O)c1ccc(Cl)cc1

27
C11H11NO4
C 1.3121 0.8815 0.8637
H 0.8057 -2.8659 1.6798
H -0.0470 -1.9215 -0.4701
C 0.9370 -1.8252 1.4305
H 0.4274 1.6770 -1.4158
H 0.1544 -1.2756 -4.2475
H 1.4247 1.9347 0.6492
C 1.6012 -0.9862 2.3137
H 1.6243 -0.1865 -2.6530
H 2.3191 0.9721 2.7755
C 0.5487 -0.1357 -2.5332
C -3.4047 1.4673 -0.5880
C 0.1000 0.6400 -1.3331
C -0.2549 -0.7375 -3.4058
O -1.3366 0.6222 -1.2983
C 0.4653 -1.2892 0.2420
H -3.7744 1.3734 -1.6063
O -1.2942 2.5018 -0.0594
C 1.8027 0.3591 2.0542
N 2.1056 -1.5464 3.5748
O 2.7114 -0.7968 4.3259
C -1.9147 1.6227 -0.5968
H -3.6654 0.5549 -0.0548
H -3.8543 2.3232 -0.0983
C 0.6477 0.0641 -0.0459
H -1.3284 -0.6991 -3.2993
O 1.8874 -2.7285 3.7962
SMILES: C=C[C@@H](OC(C)=O)c1ccc([N+](=O)[O-])cc1

24
C10H11NO2
C 1.5434 0.9073 -0.2516
C 2.1391 0.6457 2.3805
C 0.5068 0.6211 0.6318
O -1.1475 -1.9817 1.1452
H -1.8710 -2.8680 -1.7766
C -1.1037 -3.0281 -1.0230
H -1.3269 2.5782 -0.1174
H -1.5659 0.3094 0.9913
H -2.0733 2.5216 -2.4261
C -1.3608 1.6422 -0.6620
O -0.9960 -0.7081 -0.7054
H -1.8021 0.6904 -2.4863
C 0.8174 0.4840 1.9773
C -1.7663 1.6138 -1.9285
C 2.8305 1.0416 0.2495
H 1.3508 1.0277 -1.3088
H 3.6543 1.2633 -0.4164
C -0.9102 0.4559 0.1324
C -1.0903 -1.8874 -0.0525
N 3.1415 0.9196 1.5442
H 2.4052 0.5431 3.4245
H -0.1423 -3.0743 -1.5312
H 0.0503 0.2361 2.6973
H -1.2829 -3.9537 -0.4885
SMILES: C=C[C@@H](OC(C)=O)c1ccncc1